# Computed vibrations (gas phase, harmonic)

## COP(=O)(CC(=O)NCC(=O)O)OC, C6H12NO6P

Vibrational wavenumbers, cm⁻¹: 26, 44, 51, 59, 71, 80, 97, 110, 115, 128, 183, 223, 260, 277, 290, 300, 365, 406, 448, 482, 498, 539, 588, 638, 654, 683, 727, 772, 834, 838, 874, 894, 904, 1058, 1085, 1100, 1129, 1165, 1183, 1190, 1192, 1215, 1217, 1250, 1264, 1303, 1321, 1333, 1434, 1436, 1453, 1482, 1488, 1510, 1517, 1518, 1520, 1593, 1750, 1831, 3058, 3067, 3068, 3081, 3134, 3143, 3146, 3162, 3174, 3176, 3509, 3775
Zero-point energy: 126.5 kcal/mol
Entropy at 298.15 K (vibrations below 60 cm^-1 counted as 60): 551.7 J/(mol K)
Rotational constants (GHz): 1.299, 0.340, 0.312

## COP(=O)(CC(=O)NCS(C)(=O)=O)OC, C6H14NO6PS

Vibrational wavenumbers, cm⁻¹: 31, 45, 48, 60, 80, 99, 101, 103, 113, 146, 197, 200, 208, 222, 249, 263, 293, 315, 329, 358, 422, 436, 455, 457, 506, 540, 602, 687, 692, 722, 756, 780, 825, 842, 869, 899, 973, 975, 1025, 1070, 1108, 1113, 1170, 1178, 1189, 1195, 1214, 1214, 1246, 1269, 1285, 1319, 1335, 1359, 1377, 1435, 1439, 1451, 1462, 1486, 1493, 1507, 1513, 1515, 1516, 1591, 1748, 3053, 3063, 3063, 3068, 3086, 3134, 3141, 3157, 3160, 3169, 3172, 3177, 3184, 3483
Zero-point energy: 141.3 kcal/mol
Entropy at 298.15 K (vibrations below 60 cm^-1 counted as 60): 578.0 J/(mol K)
Rotational constants (GHz): 0.951, 0.304, 0.276

## COP(=O)(OC)OCC(=O)NCC(F)(F)F, C6H11F3NO5P

Vibrational wavenumbers, cm⁻¹: 25, 39, 45, 54, 57, 79, 96, 105, 122, 130, 174, 202, 209, 241, 252, 272, 327, 360, 370, 416, 445, 491, 513, 531, 536, 551, 614, 676, 718, 761, 777, 850, 876, 885, 892, 1004, 1013, 1086, 1110, 1122, 1157, 1186, 1192, 1200, 1209, 1218, 1220, 1272, 1301, 1302, 1335, 1350, 1397, 1430, 1479, 1486, 1487, 1497, 1510, 1511, 1516, 1516, 1616, 1759, 3062, 3064, 3066, 3084, 3148, 3151, 3153, 3167, 3178, 3181, 3442
Zero-point energy: 124.2 kcal/mol
Entropy at 298.15 K (vibrations below 60 cm^-1 counted as 60): 575.6 J/(mol K)
Rotational constants (GHz): 0.848, 0.292, 0.249

## COP(=O)(OC)OCC(=O)NC[N+](=O)[O-], C5H11N2O7P

Vibrational wavenumbers, cm⁻¹: 12, 37, 44, 52, 60, 84, 91, 100, 107, 127, 163, 197, 218, 241, 289, 330, 337, 379, 417, 491, 499, 523, 537, 564, 597, 668, 736, 776, 778, 868, 893, 895, 902, 1023, 1089, 1101, 1114, 1143, 1192, 1193, 1194, 1219, 1220, 1273, 1284, 1306, 1346, 1367, 1387, 1409, 1467, 1484, 1488, 1492, 1510, 1511, 1517, 1518, 1625, 1633, 1767, 3062, 3064, 3070, 3125, 3149, 3152, 3162, 3177, 3181, 3196, 3414
Zero-point energy: 122.4 kcal/mol
Entropy at 298.15 K (vibrations below 60 cm^-1 counted as 60): 564.3 J/(mol K)
Rotational constants (GHz): 0.936, 0.292, 0.282

## COc1ccc(CC(=O)NCB(O)O)cc1, C10H14BNO4

Vibrational wavenumbers, cm⁻¹: 19, 26, 43, 56, 82, 96, 157, 161, 213, 236, 246, 262, 306, 331, 366, 386, 424, 441, 477, 502, 521, 559, 579, 623, 633, 649, 700, 738, 770, 785, 830, 840, 852, 866, 876, 941, 954, 960, 980, 1032, 1039, 1081, 1095, 1127, 1164, 1183, 1196, 1204, 1215, 1234, 1271, 1291, 1298, 1312, 1330, 1336, 1353, 1426, 1454, 1459, 1466, 1468, 1480, 1507, 1517, 1557, 1579, 1627, 1665, 1700, 3020, 3024, 3062, 3093, 3108, 3119, 3162, 3174, 3175, 3207, 3221, 3543, 3628, 3848
Zero-point energy: 152.3 kcal/mol
Entropy at 298.15 K (vibrations below 60 cm^-1 counted as 60): 530.6 J/(mol K)
Rotational constants (GHz): 1.026, 0.221, 0.200

## COc1ccc(CC(=O)NCC2CC2)cc1, C13H17NO2

Vibrational wavenumbers, cm⁻¹: 13, 25, 43, 55, 76, 82, 99, 164, 228, 240, 258, 280, 325, 339, 351, 369, 423, 454, 472, 495, 532, 575, 619, 647, 661, 735, 779, 784, 804, 828, 840, 849, 861, 876, 938, 950, 954, 961, 980, 1032, 1033, 1054, 1082, 1084, 1107, 1126, 1136, 1183, 1194, 1197, 1202, 1204, 1214, 1229, 1233, 1269, 1289, 1323, 1327, 1336, 1353, 1370, 1436, 1454, 1466, 1476, 1480, 1482, 1507, 1518, 1520, 1556, 1564, 1627, 1665, 1732, 3022, 3054, 3062, 3091, 3109, 3113, 3145, 3149, 3156, 3160, 3173, 3175, 3206, 3220, 3232, 3246, 3631
Zero-point energy: 175.8 kcal/mol
Entropy at 298.15 K (vibrations below 60 cm^-1 counted as 60): 532.6 J/(mol K)
Rotational constants (GHz): 1.048, 0.230, 0.210